Bonds broken and formed (calculated, isolated molecules, 298.15 K, bond dissociation enthalpies in kJ/mol, from a machine-learned potential, ±2 kJ/mol)

CC(C)c1c[nH]c2cc(Cl)ccc12 + water (O) → CC(O)c1c[nH]c2cc(Cl)ccc12 + methane (C)
Broken: C-C in CC(C)c1c[nH]c2cc(Cl)ccc12 318.0, O-H in water (O) 496.4
Formed: C-O in CC(O)c1c[nH]c2cc(Cl)ccc12 349.1, C-H in methane (C) 438.0
ΔH = 814.4 - 787.1 = 27.3 kJ/mol